Bond dissociation enthalpies (calculated, gas phase, 298.15 K, some bonds left out, ±2 kJ/mol)

COc1ccc2c(N)c[nH]c2c1

| bond | radicals formed | bond dissociation enthalpy (kJ/mol) |
| --- | --- | --- |
| C-O | methyl radical, [CH3] + Nc1c[nH]c2cc([O])ccc12 | 246 |
| C-O | methoxy radical, C[O] + Nc1c[nH]c2c[c]ccc12 | 424 |
| C-N | COc1ccc2[c]c[nH]c2c1 + amino radical, [NH2] | 445 |
| C-H | [CH2]Oc1ccc2c(N)c[nH]c2c1 + hydrogen atom, [H] | 406 |
| C-H | COc1[c]cc2c(N)c[nH]c2c1 + hydrogen atom, [H] | 475 |
| C-H | COc1c[c]c2c(N)c[nH]c2c1 + hydrogen atom, [H] | 472 |
| N-H | COc1ccc2c([NH])c[nH]c2c1 + hydrogen atom, [H] | 346 |
| C-H | COc1ccc2c(N)[c][nH]c2c1 + hydrogen atom, [H] | 460 |
| N-H | COc1ccc2c(c1)[N]C=C2N + hydrogen atom, [H] | 331 |
| C-H | COc1[c]c2[nH]cc(N)c2cc1 + hydrogen atom, [H] | 476 |

N#CC1CCCC1F

| bond | radicals formed | bond dissociation enthalpy (kJ/mol) |
| --- | --- | --- |
| C-C | [C]#N + FC1[CH]CCC1 | 491 |
| C-F | N#CC1[CH]CCC1 + fluorine atom, [F] | 470 |
| C-H | N#C[C]1CCCC1F + hydrogen atom, [H] | 378 |
| C-H | N#CC1[CH]CCC1F + hydrogen atom, [H] | 412 |
| C-H | N#CC1C[CH]CC1F + hydrogen atom, [H] | 408 |
| C-H | N#CC1CC[CH]C1F + hydrogen atom, [H] | 410 |
| C-H | N#CC1CCC[C]1F + hydrogen atom, [H] | 419 |

CC(CC(=O)NC(F)(F)F)C1CCCCCC1

| bond | radicals formed | bond dissociation enthalpy (kJ/mol) |
| --- | --- | --- |
| C-C | methyl radical, [CH3] + O=C(C[CH]C1CCCCCC1)NC(F)(F)F | 370 |
| C-C | C[CH]C1CCCCCC1 + [CH2]C(=O)NC(F)(F)F | 352 |
| C-C | [CH2]C(C)C1CCCCCC1 + O=[C]NC(F)(F)F | 377 |
| C-N | CC(C[C]=O)C1CCCCCC1 + [NH]C(F)(F)F | 404 |
| C-N | CC(CC([NH])=O)C1CCCCCC1 + F[C](F)F | 438 |
| C-F | CC(CC(=O)N[C](F)F)C1CCCCCC1 + fluorine atom, [F] | 521 |
| C-C | C[CH]CC(=O)NC(F)(F)F + [CH]1CCCCCC1 | 351 |
| C-H | [CH2]C(CC(=O)NC(F)(F)F)C1CCCCCC1 + hydrogen atom, [H] | 424 |
| C-H | C[C](CC(=O)NC(F)(F)F)C1CCCCCC1 + hydrogen atom, [H] | 408 |
| C-H | CC([CH]C(=O)NC(F)(F)F)C1CCCCCC1 + hydrogen atom, [H] | 391 |
| N-H | CC(CC(=O)[N]C(F)(F)F)C1CCCCCC1 + hydrogen atom, [H] | 475 |
| C-H | CC(CC(=O)NC(F)(F)F)[C]1CCCCCC1 + hydrogen atom, [H] | 388 |
| C-H | CC(CC(=O)NC(F)(F)F)C1[CH]CCCCC1 + hydrogen atom, [H] | 405 |
| C-H | CC(CC(=O)NC(F)(F)F)C1C[CH]CCCC1 + hydrogen atom, [H] | 404 |
| C-H | CC(CC(=O)NC(F)(F)F)C1CC[CH]CCC1 + hydrogen atom, [H] | 410 |

CS(=O)(=O)C(=O)CCC(=O)CC#N

| bond | radicals formed | bond dissociation enthalpy (kJ/mol) |
| --- | --- | --- |
| C-S | methyl radical, [CH3] + N#CCC(=O)CCC(=O)[S](=O)=O | 286 |
| C-S | C[S](=O)=O + N#CCC(=O)CC[C]=O | 252 |
| C-C | [CH2]C(=O)S(C)(=O)=O + [CH2]C(=O)CC#N | 334 |
| C-C | [CH2]CC(=O)S(C)(=O)=O + N#CC[C]=O | 368 |
| C-C | CS(=O)(=O)C(=O)CC[C]=O + [CH2]C#N | 322 |
| C-C | [CH2]C(=O)CCC(=O)S(C)(=O)=O + [C]#N | 474 |
| C-H | [CH2]S(=O)(=O)C(=O)CCC(=O)CC#N + hydrogen atom, [H] | 442 |
| C-H | CS(=O)(=O)C(=O)[CH]CC(=O)CC#N + hydrogen atom, [H] | 398 |
| C-H | CS(=O)(=O)C(=O)C[CH]C(=O)CC#N + hydrogen atom, [H] | 393 |
| C-H | CS(=O)(=O)C(=O)CCC(=O)[CH]C#N + hydrogen atom, [H] | 378 |